Calculated geometry (gas phase, Å, at the energy minimum):

CC(=O)Nc1n[nH]c(C(F)(F)F)n1, C5H5F3N4O

Rotational constants (GHz): 2.449, 0.354, 0.328

18
CC(=O)Nc1n[nH]c(C(F)(F)F)n1
F 2.88 2.55 1.32
N -0.43 0.37 0.72
H -2.24 -1.46 1.17
N 1.29 0.10 -0.73
H -0.13 -1.56 -1.88
H 0.57 1.78 1.84
N 0.62 1.17 1.04
C 0.03 -0.25 -0.35
C -2.74 -1.27 0.22
H -3.69 -1.79 0.18
N -0.64 -1.20 -1.09
F 3.13 2.46 -0.83
C 1.61 0.99 0.17
H -2.90 -0.19 0.17
C 2.91 1.73 0.26
C -1.91 -1.75 -0.92
O -2.28 -2.58 -1.72
F 3.94 0.90 0.41

CC(=O)Nc1n[nH]c2ccnc(O)c12, C8H8N4O2

Rotational constants (GHz): 1.442, 0.483, 0.363

22
CC(=O)Nc1n[nH]c2ccnc(O)c12
H -2.00 3.11 2.80
N 1.92 0.35 0.52
C 2.46 -1.45 -1.17
N -1.55 0.69 0.52
C -0.29 -1.50 -1.48
C 0.26 -0.60 -0.56
O -1.63 -1.52 -1.62
C 1.79 -2.28 -2.03
H 2.34 -2.98 -2.65
H -2.19 0.15 -0.05
N 0.44 -2.32 -2.20
H -0.75 1.84 2.91
H 2.80 0.65 0.89
C -2.18 1.60 1.35
H -0.63 3.04 1.65
C 1.65 -0.59 -0.41
C -1.34 2.46 2.24
H 3.54 -1.48 -1.09
C -0.22 0.39 0.35
N 0.78 0.96 1.00
O -3.40 1.67 1.31
H -1.82 -2.19 -2.28

CC(=O)Nc1nc(C(=O)O)cnc1B(O)O, C7H8BN3O5

Rotational constants (GHz): 0.629, 0.431, 0.256

24
CC(=O)Nc1nc(C(=O)O)cnc1B(O)O
H 1.80 1.08 3.26
N 0.22 -0.77 -2.32
N 0.49 0.58 1.04
C 0.81 1.52 3.24
N -1.29 -0.51 -0.01
C -3.17 -1.63 -0.99
C -0.10 0.78 2.29
O -1.21 0.41 2.58
H 0.37 1.49 4.23
C -1.76 -1.11 -1.10
O 2.81 0.14 -2.63
O 2.86 0.98 -0.43
O -3.73 -2.18 -1.90
H -3.07 -0.94 0.75
C -0.05 -0.04 -0.07
C 0.73 -0.16 -1.24
H -1.43 -1.73 -3.14
O -3.73 -1.41 0.20
B 2.21 0.34 -1.45
H 0.90 2.56 2.92
H 1.43 0.92 0.93
H 2.20 -0.32 -3.23
C -1.02 -1.24 -2.27
H 3.75 1.24 -0.67